# Computed heats of reaction (isolated molecules, 298.15 K, from a machine-learned potential, ±3 kJ/mol)

| reaction | type | reaction enthalpy (kJ/mol) | ΔG (kJ/mol) |
| --- | --- | --- | --- |
| O=C(CF)NCc1ccccc1Cl + hydrogen chloride, Cl → O=C(CF)NCc1ccccc1 + chlorine, ClCl | reverse of the chlorination of the aromatic ring | 127.2 | 123.5 |
| NCNC(=O)CN[N+](=O)[O-] + hydrogen bromide, Br → O=C(CN[N+](=O)[O-])NCBr + ammonia, N | reverse of the exchange of bromine for amino | 0.6 | -0.2 |
| NCBr + O=C(O)CO → O=C(CO)NCBr + water, O | reverse of the hydrolysis of the C(=O)-N bond | -8.4 | -3.6 |
| O=C(CO)NCCc1ccc([N+](=O)[O-])cc1 + water, O → O=C(CO)NCCc1ccccc1 + nitric acid, O[N+](=O)[O-] | reverse of the nitration of the aromatic ring with nitric acid | 126.7 | 120.3 |
| O=CC(=O)NCF + hydrogen, [H][H] → O=C(CO)NCF | reverse of the loss of hydrogen from the alcohol | -89.4 | -53.8 |
| CC(=O)NCS + methanol, CO → O=C(CO)NCS + methane, C | reverse of the exchange of groups with methane | -24.6 | -14.5 |
| O=C(CO)NCc1ccc(C(F)(F)F)c(Cl)c1 + hydrogen chloride, Cl → O=C(CO)NCc1ccc(C(F)(F)F)cc1 + chlorine, ClCl | reverse of the chlorination of the aromatic ring | 108.8 | 105.0 |
| aminomethylbenzene, NCc1ccccc1 + O=C(O)CO → O=C(CO)NCc1ccccc1 + water, O | reverse of the hydrolysis of the C(=O)-N bond | -31.5 | -24.2 |